**Reaction enthalpies from bond strengths (computed, isolated molecules, 298.15 K, bond dissociation enthalpies in kJ/mol, ±1.9 kJ/mol)**

CN=CC[N+](=O)[O-] + O → CN=C(O)C[N+](=O)[O-] + [H][H]; broken C-H in CN=CC[N+](=O)[O-] 412.6, O-H in O 496.4; formed C-O in CN=C(O)C[N+](=O)[O-] 445.2, H-H in [H][H] 435.4; ΔH 909.0 - 880.6 = 28.4 kJ/mol

CN=CC[SiH3] + N → CN=CN + C[SiH3]; broken C-C in CN=CC[SiH3] 371.5, N-H in N 448.6; formed C-N in CN=CN 405.4, C-H in C[SiH3] 424.6; ΔH 820.1 - 830.0 = -9.9 kJ/mol

BrCCBr + C → CC(Br)CBr + [H][H]; broken C-H in BrCCBr 407.5, C-H in C 438.0; formed C-C in CC(Br)CBr 370.1, H-H in [H][H] 435.4; ΔH 845.5 - 805.5 = 40.0 kJ/mol

BrCCC1CCC1 + BrBr → BrCBr + BrCC1CCC1; broken C-C in BrCCC1CCC1 373.6, Br-Br in BrBr 192.5; formed C-Br in BrCBr 274.0, C-Br in BrCC1CCC1 297.0; ΔH 566.1 - 571.0 = -4.9 kJ/mol

C#CC(Br)CCl + O → OCCl + C#CCBr; broken C-C in C#CC(Br)CCl 317.5, O-H in O 496.4; formed C-O in OCCl 395.7, C-H in C#CCBr 369.9; ΔH 813.9 - 765.6 = 48.3 kJ/mol

C#CCC(Br)CN + S → C#CCS + NCCBr; broken C-C in C#CCC(Br)CN 328.6, S-H in S 380.5; formed C-S in C#CCS 257.2, C-H in NCCBr 415.1; ΔH 709.1 - 672.3 = 36.8 kJ/mol

C=CC(Br)CC#N + N → N#CN + C=CC(C)Br; broken C-C in C=CC(Br)CC#N 488.2, N-H in N 448.6; formed C-N in N#CN 489.3, C-H in C=CC(C)Br 416.6; ΔH 936.8 - 905.9 = 30.9 kJ/mol

C=CC(C)Br + OO → CC(O)Br + C=CO; broken C-C in C=CC(C)Br 416.5, O-O in OO 209.5; formed C-O in CC(O)Br 404.6, C-O in C=CO 458.8; ΔH 626.0 - 863.4 = -237.4 kJ/mol